Reaction enthalpies from bond strengths, calculated (gas phase, 298.15 K, bond dissociation enthalpies in kJ/mol, machine-learned potential, ±1.9 kJ/mol)

CCC(=N)C(N)=O + methane, C → CCC(C)=N + formamide, NC=O: ΔH 39.0 kJ/mol
  broken: C-C in CCC(=N)C(N)=O 365.0, C-H in methane, C 438.0
  formed: C-C in CCC(C)=N 371.4, C-H in formamide, NC=O 392.6